Computed geometry (isolated molecules, Å, at the energy minimum)

NC[C@@H]1C[C@H]1/C=C\[N+](=O)[O-], C6H10N2O2:

Rotational constants (GHz): 2.290, 0.794, 0.639

20
NC[C@@H]1C[C@H]1/C=C\[N+](=O)[O-]
N -0.9896 0.2674 -2.2702
C -1.6089 -0.6357 -1.3066
C -0.5503 -1.1768 -0.3909
C -0.8550 -1.5330 1.0228
C -0.0992 -0.2563 0.7323
C 1.3307 -0.1918 1.0231
C 2.1478 0.8650 1.0546
N 1.7400 2.2225 0.7608
O 2.5305 3.1007 1.0831
O 0.6656 2.4258 0.2038
H -0.5800 1.0570 -1.7847
H -1.6787 0.6355 -2.9114
H -2.0763 -1.4552 -1.8548
H -2.3902 -0.1671 -0.6938
H 0.2364 -1.7343 -0.8813
H -1.8713 -1.4206 1.3702
H -0.3053 -2.3481 1.4700
H -0.6518 0.6651 0.8090
H 1.8158 -1.1368 1.2450
H 3.1896 0.8167 1.3191

C[Si](C)(C)C[C@@](N)(C#N)CC#N, C8H15N3Si:

Rotational constants (GHz): 1.254, 0.502, 0.470

27
C[Si](C)(C)C[C@@](N)(C#N)CC#N
C -1.3403 -0.3018 2.0315
Si -1.1605 -0.7517 0.2245
C -2.1319 0.4409 -0.8278
C -1.7895 -2.4903 -0.0236
C 0.6728 -0.8124 -0.2615
C 1.4739 0.4628 -0.5406
N 2.8805 0.1137 -0.6968
C 0.9346 1.1168 -1.7605
N 0.5403 1.6042 -2.7330
C 1.3617 1.4428 0.6406
C 2.2467 2.5950 0.4765
N 2.9680 3.4835 0.3150
H -1.0793 0.7346 2.2452
H -2.3775 -0.4433 2.3405
H -0.7206 -0.9410 2.6626
H -2.0339 0.2149 -1.8897
H -3.1893 0.3771 -0.5637
H -1.8193 1.4765 -0.6895
H -1.2242 -3.2072 0.5738
H -2.8369 -2.5656 0.2722
H -1.7166 -2.7932 -1.0690
H 1.2088 -1.3461 0.5296
H 0.7419 -1.4447 -1.1524
H 3.4262 0.9192 -0.9823
H 2.9828 -0.5929 -1.4137
H 1.6435 0.9086 1.5470
H 0.3383 1.7996 0.7448

COC(C[S@@](C)=O)(OC)[Si](C)(C)C, C8H20O3SSi:

Rotational constants (GHz): 0.760, 0.523, 0.421

33
COC(C[S@@](C)=O)(OC)[Si](C)(C)C
C -0.1312 1.9868 2.1782
O 0.2708 0.7159 1.6864
C -0.2611 0.3265 0.4234
C 0.0494 1.4076 -0.6121
S -0.4741 0.9933 -2.2937
C -0.2837 2.6604 -2.9376
O 0.6245 0.1988 -2.9049
O -1.6783 0.3164 0.4522
C -2.2605 -0.5859 1.3752
Si 0.6188 -1.3882 0.1427
C 2.3680 -1.0218 -0.3830
C 0.6699 -2.3052 1.7711
C -0.2922 -2.3987 -1.1334
H -1.1993 2.1492 2.0295
H 0.4290 2.7961 1.7067
H 0.0874 1.9831 3.2421
H -0.4939 2.3141 -0.3399
H 1.1202 1.6103 -0.6680
H 0.7234 3.0119 -2.7197
H -1.0363 3.3126 -2.4990
H -0.4297 2.5891 -4.0123
H -2.1358 -1.6215 1.0552
H -3.3207 -0.3514 1.4049
H -1.8310 -0.4653 2.3704
H 2.3886 -0.5543 -1.3665
H 2.8570 -0.3652 0.3385
H 2.9434 -1.9482 -0.4313
H -0.3121 -2.6279 2.1141
H 1.2882 -3.1976 1.6517
H 1.1154 -1.6845 2.5474
H 0.1125 -3.4130 -1.1437
H -1.3586 -2.4708 -0.9172
H -0.1676 -1.9727 -2.1276

Nc1cc(CO)[nH]n1, C4H7N3O:

Rotational constants (GHz): 6.627, 1.224, 1.074

15
Nc1cc(CO)[nH]n1
N -0.6592 -2.8411 0.5417
C -0.2752 -1.5028 0.4802
C -0.0636 -0.7247 -0.6819
C 0.2149 0.5374 -0.2043
C 0.5510 1.8142 -0.8986
O -0.0675 2.9364 -0.2858
N 0.1567 0.4586 1.1395
N -0.1466 -0.7846 1.5861
H -0.1555 -3.4236 -0.1074
H -0.5711 -3.2015 1.4794
H -0.1209 -1.0352 -1.7097
H 1.6201 2.0116 -0.8423
H 0.2828 1.7289 -1.9530
H -1.0180 2.8124 -0.3351
H 0.2522 1.2141 1.7914

CN[C@@H](C)c1ccc(NC(=O)C2CCCC2)cc1, C15H22N2O:

Rotational constants (GHz): 1.467, 0.140, 0.138

40
CN[C@@H](C)c1ccc(NC(=O)C2CCCC2)cc1
C -3.6846 -2.0504 -3.4524
N -4.3809 -1.8677 -2.1875
C -4.1081 -0.5754 -1.5722
C -5.1010 -0.3455 -0.4402
C -2.6897 -0.5196 -1.0526
C -1.9488 0.6535 -1.1327
C -0.6631 0.7539 -0.6081
C -0.0964 -0.3587 0.0111
N 1.1945 -0.3653 0.5702
C 2.1068 0.6518 0.6370
O 1.9187 1.7617 0.1717
C 3.3702 0.3061 1.4005
C 4.6287 0.8560 0.6912
C 5.4034 1.6232 1.7656
C 4.2935 2.1934 2.6420
C 3.3388 1.0102 2.7862
C -0.8280 -1.5473 0.0887
C -2.1081 -1.6258 -0.4338
H -2.6122 -2.1020 -3.2700
H -3.9960 -2.9889 -3.9060
H -3.8650 -1.2369 -4.1670
H -5.3778 -1.9494 -2.3365
H -4.2182 0.2411 -2.3036
H -6.1252 -0.3516 -0.8169
H -4.9992 -1.1315 0.3072
H -4.9171 0.6147 0.0383
H -2.3797 1.5195 -1.6200
H -0.1026 1.6698 -0.6796
H 1.4780 -1.2362 0.9830
H 3.4372 -0.7747 1.5317
H 4.3088 1.5483 -0.0866
H 5.2119 0.0638 0.2254
H 6.0569 2.3847 1.3435
H 6.0212 0.9399 2.3530
H 3.7918 3.0058 2.1146
H 4.6446 2.5695 3.6018
H 2.3311 1.3048 3.0761
H 3.7157 0.3230 3.5451
H -0.3858 -2.4160 0.5620
H -2.6643 -2.5515 -0.3801

CC[C@@]1(NN)[C@@H](Br)C[C@@](F)(Br)N[C@@H]1S(C)(=O)=O, C8H16Br2FN3O2S:

Rotational constants (GHz): 0.293, 0.235, 0.166

33
CC[C@@]1(NN)[C@@H](Br)C[C@@](F)(Br)N[C@@H]1S(C)(=O)=O
C -1.2470 -0.1795 -2.8877
C -0.1739 -0.7989 -1.9984
C -0.3552 -0.5469 -0.4864
N -1.7457 -0.8461 -0.1788
N -2.0411 -0.9436 1.2170
C 0.5681 -1.4394 0.3481
Br 0.1510 -3.3316 0.1452
C 2.0318 -1.2306 0.0004
C 2.4054 0.2183 0.2197
F 2.5035 0.4206 1.5992
Br 4.1944 0.5748 -0.4608
N 1.5170 1.1133 -0.3903
C 0.0914 0.9300 -0.2346
S -0.5850 1.9093 1.1588
C -0.2023 1.2095 2.7309
O -2.0166 1.9023 0.9947
O 0.1229 3.1568 1.0572
H -1.3426 0.8982 -2.7473
H -2.2197 -0.6365 -2.7190
H -0.9867 -0.3410 -3.9321
H 0.8005 -0.4180 -2.3023
H -0.1732 -1.8781 -2.1467
H -2.3459 -0.1565 -0.6102
H -2.6009 -1.7767 1.3346
H -2.5887 -0.1385 1.4968
H 0.3853 -1.2558 1.4018
H 2.2230 -1.4959 -1.0362
H 2.6652 -1.8460 0.6339
H 1.7938 2.0817 -0.2946
H -0.3892 1.5349 -1.0112
H -0.6393 0.2180 2.7950
H 0.8726 1.2019 2.8648
H -0.6730 1.8901 3.4385